## Bond strengths (computed, gas phase, 298.15 K, machine-learned potential, ±1.8 kJ/mol)

### C=CC=NC1CCC1

bond: radicals formed; bond dissociation enthalpy (kJ/mol)
- C-H: C=CC=N[C]1CCC1 + hydrogen atom ([H]); 331
- C-N: C=CC=[N] + [CH]1CCC1; 333
- C-H: C=C[C]=NC1CCC1 + hydrogen atom ([H]); 411
- C-H: C=CC=NC1C[CH]C1 + hydrogen atom ([H]); 420
- C-H: C=CC=NC1[CH]CC1 + hydrogen atom ([H]); 424
- C-C: vinyl radical ([CH]=C) + [CH]=NC1CCC1; 436
- C-H: C=[C]C=NC1CCC1 + hydrogen atom ([H]); 441
- C-H: [CH]=CC=NC1CCC1 + hydrogen atom ([H]); 467

### C=CC=NC=C

- C-N: C=CC=[N] + vinyl radical ([CH]=C); 385
- C-H: C=[C]N=CC=C + hydrogen atom ([H]); 393
- C-H: C=C[C]=NC=C + hydrogen atom ([H]); 415
- C-H: C=[C]C=NC=C + hydrogen atom ([H]); 426
- C-C: vinyl radical ([CH]=C) + [CH]=NC=C; 444
- C-H: [CH]=CC=NC=C + hydrogen atom ([H]); 468
- C-H: [CH]=CN=CC=C + hydrogen atom ([H]); 477